Computed positions (Å) and forces (eV/Å, ±0.009), distorted molecules. Atoms in the order of the SMILES, hydrogens last

C#C[C@H](C=O)/C=C\c1ccc(F)cc1

Energy above the relaxed shape: 0.94 eV

atom x y z Fx Fy Fz
C1 0.28 2.32 -3.70 -0.41 1.68 -6.46
C2 0.28 2.00 -2.57 -0.05 -1.35 3.39
C3 0.31 1.55 -1.18 -1.04 0.49 -0.11
C4 0.49 2.78 -0.33 -0.64 2.34 1.93
O5 -0.17 3.05 0.69 1.33 -0.83 -2.08
C6 1.47 0.68 -0.91 2.26 0.45 -1.01
C7 1.48 -0.38 -0.11 -3.08 0.50 0.30
C8 0.37 -1.02 0.64 1.68 -0.40 -0.76
C9 -0.55 -0.28 1.33 0.80 0.28 -0.95
C10 -1.57 -0.87 1.98 -3.29 0.58 1.83
C11 -1.71 -2.24 1.98 1.29 0.26 -0.51
F12 -2.71 -2.76 2.69 -0.10 -0.48 -0.15
C13 -0.76 -3.04 1.31 -1.32 1.15 1.54
C14 0.31 -2.42 0.70 -0.50 0.26 -0.61
H15 0.19 2.59 -4.82 0.34 -0.61 2.93
H16 -0.64 1.07 -0.89 0.54 0.20 -0.19
H17 1.27 3.53 -0.70 -0.77 -1.02 0.42
H18 2.47 0.98 -1.43 -1.86 -0.56 0.88
H19 2.32 -0.93 -0.13 3.18 -1.88 0.17
H20 -0.46 0.77 1.29 -0.07 1.24 0.25
H21 -2.36 -0.21 2.49 1.19 -1.15 -0.57
H22 -0.89 -4.07 1.43 0.15 -1.22 -0.27
H23 1.00 -3.04 0.15 0.35 0.05 0.02

NC[C@H](O)C(=O)CC1CC1

Energy above the relaxed shape: 2.81 eV

atom x y z Fx Fy Fz
N1 0.89 -1.79 1.94 3.63 -4.07 4.81
C2 0.89 -2.00 0.58 -1.57 1.23 -3.90
C3 1.50 -0.67 0.01 -7.55 -1.18 -4.22
O4 2.75 -0.71 0.21 5.85 1.24 1.11
C5 0.80 0.66 0.46 7.84 -2.86 2.13
O6 1.69 1.36 0.98 -2.00 0.97 -0.77
C7 -0.55 0.74 0.57 -6.69 2.94 0.45
C8 -1.36 0.55 -0.73 2.45 0.60 -1.25
C9 -1.12 1.70 -1.76 -2.80 -2.65 1.05
C10 -2.52 1.41 -1.11 2.34 -0.12 -0.48
H11 0.59 -2.75 2.41 0.66 2.60 -0.82
H12 2.00 -1.83 2.14 -3.04 0.45 0.15
H13 1.24 -2.92 0.04 0.72 0.83 1.03
H14 -0.15 -2.03 0.30 -0.98 0.19 -0.52
H15 1.12 -0.65 -1.13 1.21 -0.27 1.32
H16 2.99 0.17 0.60 -0.16 -0.57 -0.34
H17 -0.82 1.79 1.03 0.35 -1.99 -0.76
H18 -0.97 -0.04 1.22 0.65 0.14 0.52
H19 -1.22 -0.48 -1.15 -0.55 0.91 0.22
H20 -0.65 2.58 -1.54 1.25 2.03 1.39
H21 -1.00 1.50 -2.78 -0.12 -0.79 -1.33
H22 -3.22 0.98 -1.78 -0.77 -0.13 -0.14
H23 -2.79 2.10 -0.36 -0.69 0.50 0.37

CCCOC(=O)OCCF

Energy above the relaxed shape: 0.26 eV

atom x y z Fx Fy Fz
C1 0.16 -1.59 -2.84 0.02 -0.01 0.02
C2 1.10 -0.41 -2.68 0.03 -0.01 0.02
C3 0.65 0.56 -1.61 0.03 0.01 0.01
O4 0.67 -0.14 -0.35 0.00 0.00 -0.02
C5 0.26 0.57 0.68 0.06 -0.10 0.03
O6 -0.11 1.72 0.65 -0.04 0.06 0.00
O7 0.32 -0.20 1.77 0.17 -0.01 -0.05
C8 -0.09 0.45 2.98 -0.80 0.35 -0.60
C9 -1.63 0.51 3.05 2.66 -2.10 5.24
F10 -2.08 -0.80 3.30 -0.10 0.69 -0.56
H11 0.51 -2.26 -3.63 0.00 0.00 0.00
H12 0.09 -2.16 -1.92 0.00 0.01 -0.01
H13 -0.84 -1.25 -3.10 -0.02 0.00 -0.01
H14 1.18 0.15 -3.61 0.00 0.00 -0.01
H15 2.11 -0.75 -2.43 -0.02 0.01 0.00
H16 -0.36 0.91 -1.80 -0.03 0.01 0.00
H17 1.30 1.43 -1.54 0.00 -0.01 0.00
H18 0.30 1.46 3.01 0.08 0.00 -0.01
H19 0.34 -0.15 3.78 -0.31 0.00 0.03
H20 -1.86 1.07 3.99 -0.06 -0.17 -1.05
H21 -2.06 0.90 2.23 -1.64 1.27 -3.02

COOCCCN

Energy above the relaxed shape: 7.34 eV

atom x y z Fx Fy Fz
C1 2.85 -0.85 0.48 -3.13 -3.69 0.27
O2 1.70 -0.04 0.52 -0.84 -0.98 -2.43
O3 0.71 -1.01 -0.36 -1.03 2.40 4.62
C4 -0.50 -0.84 0.79 -2.51 -0.25 -15.09
C5 -1.04 0.46 0.85 -3.46 3.26 -1.84
C6 -1.19 1.34 -0.59 5.62 -15.82 2.55
N7 -2.04 0.62 -1.47 2.33 -4.57 -5.71
H8 2.50 -1.76 1.24 1.31 1.23 -2.26
H9 3.05 -1.22 -0.63 0.29 0.94 2.66
H10 3.48 -0.33 1.12 2.29 1.11 0.25
H11 -0.34 -1.35 1.52 2.57 -5.24 8.29
H12 -1.23 -1.50 0.05 1.35 1.23 2.08
H13 -0.39 0.96 1.53 -0.37 1.36 0.88
H14 -2.19 0.30 1.09 2.48 0.63 0.44
H15 -0.30 1.64 -0.78 5.49 1.10 -2.08
H16 -1.70 2.01 -0.53 -10.20 14.84 3.19
H17 -2.25 1.18 -2.37 0.55 -0.97 2.07
H18 -1.32 -0.32 -2.03 -2.77 3.41 2.11

C[C@H](CCCN)P(C)(C)=O

Energy above the relaxed shape: 5.55 eV

atom x y z Fx Fy Fz
C1 -2.15 0.03 -1.10 0.46 2.75 4.46
C2 -0.54 0.16 -0.94 -6.98 -6.20 -9.46
C3 -0.15 -1.17 -0.67 3.91 -6.29 5.31
C4 -0.57 -1.71 0.93 2.04 -6.18 -3.67
C5 0.73 -2.19 1.76 -5.40 -5.48 -2.17
N6 1.57 -1.17 1.72 5.93 4.22 5.67
P7 0.02 1.36 -0.08 4.85 5.54 2.17
C8 1.77 1.30 -0.65 2.65 -0.89 2.76
C9 -0.59 2.82 -0.91 0.29 -1.40 -1.19
O10 -0.08 1.38 1.40 -0.49 -0.16 -0.07
H11 -2.55 0.04 -0.01 0.48 -0.33 -1.66
H12 -2.55 -0.82 -1.55 0.01 -1.85 -1.04
H13 -2.66 0.89 -1.49 0.13 0.61 -0.65
H14 -0.26 0.06 -2.14 -0.08 1.84 2.59
H15 -0.44 -2.09 -1.25 -0.11 1.69 -0.36
H16 1.01 -1.24 -0.54 -1.99 0.06 -0.60
H17 -1.32 -2.69 0.93 1.51 2.90 -0.19
H18 -0.93 -0.87 1.31 -2.05 3.29 2.53
H19 1.23 -3.17 1.28 -1.14 1.95 0.73
H20 0.23 -2.59 2.70 0.99 0.73 -0.27
H21 1.11 -0.29 2.14 0.60 -1.27 -0.98
H22 2.34 -1.40 2.63 -2.13 1.07 -3.40
H23 2.24 2.22 -0.19 -0.32 -0.62 -0.77
H24 2.47 0.40 -0.11 -2.36 2.22 -1.46
H25 1.96 1.26 -1.73 -0.27 0.15 0.15
H26 -1.62 2.92 -0.78 -1.86 0.20 0.49
H27 -0.12 3.68 -0.60 1.16 2.07 1.31
H28 -0.43 2.83 -1.99 0.15 -0.60 -0.25

C=C(C)CC(=O)/C=C\c1ccccc1

Energy above the relaxed shape: 1.43 eV

atom x y z Fx Fy Fz
C1 1.12 1.75 -1.59 0.37 -0.06 -0.30
C2 -0.18 1.64 -1.71 0.39 1.61 -2.90
C3 -0.78 2.19 -3.04 -2.65 -0.02 3.64
C4 -1.01 1.16 -0.64 -1.42 -2.72 -3.97
C5 -1.71 -0.20 -0.95 1.55 1.67 -0.85
O6 -1.85 -0.59 -2.09 -0.31 -0.28 0.12
C7 -2.24 -0.86 0.21 -2.30 -3.40 1.76
C8 -1.61 -1.49 1.26 1.05 2.99 -2.04
C9 -0.16 -1.31 1.52 -0.66 -0.71 -0.71
C10 0.75 -1.36 0.45 -0.12 -0.02 0.19
C11 2.10 -1.29 0.69 1.03 0.11 1.79
C12 2.56 -1.19 2.07 -0.73 -0.24 -4.27
C13 1.66 -1.19 3.07 0.79 0.55 2.85
C14 0.31 -1.23 2.81 0.38 -0.29 -0.77
H15 1.59 1.40 -0.75 1.05 -0.64 1.89
H16 1.76 2.13 -2.34 0.28 0.36 -0.76
H17 -1.39 1.40 -3.43 -0.02 -0.35 -0.90
H18 -0.03 2.60 -3.64 1.01 0.42 -1.15
H19 -1.54 2.98 -2.73 1.01 -0.66 -0.58
H20 -0.53 1.05 0.21 2.44 -0.34 4.20
H21 -1.80 1.78 -0.51 -2.63 2.23 0.71
H22 -3.32 -1.19 0.08 1.28 0.72 0.20
H23 -2.22 -1.89 2.02 -0.71 -0.85 0.87
H24 0.39 -1.49 -0.55 -0.09 -0.04 -0.36
H25 2.85 -1.34 -0.09 -0.39 0.07 0.14
H26 3.60 -1.12 2.17 1.42 0.03 0.72
H27 2.09 -1.11 4.11 -0.93 -0.14 -1.01
H28 -0.39 -1.23 3.58 -1.11 0.02 1.47